**Computed reaction enthalpies from bond strengths (isolated molecules, 298.15 K, bond dissociation enthalpies in kJ/mol, ±2 kJ/mol)**

COC1COOO1 + ClCl -> Cl + ClCOC1COOO1; broken H-C in COC1COOO1 406.6, Cl-Cl in ClCl 242.0; formed H-Cl in Cl 431.1, C-Cl in ClCOC1COOO1 346.6; ΔH 648.6 - 777.7 = -129.1 kJ/mol

Cc1ncc(C#N)cn1 + S -> Cc1ncc(S)cn1 + C#N; broken C-C in Cc1ncc(C#N)cn1 558.0, S-H in S 380.5; formed C-S in Cc1ncc(S)cn1 369.8, C-H in C#N 528.3; ΔH 938.5 - 898.1 = 40.4 kJ/mol

C=CC(CC(C=C)S(C)=O)NC(C)=O + C -> C=CC(C)S(C)=O + C=CC(C)NC(C)=O; broken C-C in C=CC(CC(C=C)S(C)=O)NC(C)=O 328.1, C-H in C 438.0; formed C-C in C=CC(C)S(C)=O 318.2, C-H in C=CC(C)NC(C)=O 429.2; ΔH 766.1 - 747.4 = 18.7 kJ/mol